# Conformers of CCO[C@@H]1CCC[C@H](C(=O)Nc2nc(C(=O)OC)co2)[C@@H]2C[C@H]21 (calculated, gas phase, atoms numbered as in the SMILES, hydrogens last, ±0.4 kJ/mol)

| conformer | shape | ΔE (kJ/mol) |
| --- | --- | --- |
| 1 | C1-C2-O3-C4 68°; C2-O3-C4-C5 175°; C7-C8-C9-O10 -38°; C8-C9-N11-C12 180°; C9-N11-C12-N13 155° | 0.0 |
| 2 | C1-C2-O3-C4 -170°; C2-O3-C4-C5 -71°; C7-C8-C9-O10 -21°; C8-C9-N11-C12 170°; C9-N11-C12-N13 -145° | 0.9 |
| 3 | C1-C2-O3-C4 -173°; C2-O3-C4-C5 81°; C7-C8-C9-O10 -13°; C8-C9-N11-C12 12°; C9-N11-C12-N13 143° | 4.1 |
| 4 | C1-C2-O3-C4 -83°; C2-O3-C4-C5 -82°; C7-C8-C9-O10 -10°; C8-C9-N11-C12 -178°; C9-N11-C12-N13 165° | 9.8 |
| 5 | C1-C2-O3-C4 70°; C2-O3-C4-C5 -103°; C7-C8-C9-O10 -10°; C8-C9-N11-C12 -178°; C9-N11-C12-N13 165° | 13.1 |